Computed electron affinities of radicals (isolated molecules, 298.15 K, ±0.5 kcal/mol)

radical,anion,electron affinity (kcal/mol)
CON1CC(C(C)(C)C)[CH]C1=O,CON1CC(C(C)(C)C)[CH-]C1=O,43.5
CON1C[C](C#N)CC1=O,CON1C[C-](C#N)CC1=O,43.7
CON1C[C](C(N)=O)CC1=O,CON1C[C-](C(N)=O)CC1=O,43.9
COC1[CH]C(=O)NC1,COC1[CH-]C(=O)NC1,44.6
COC1[CH]C(=O)N(SC)C1,COC1[CH-]C(=O)N(SC)C1,48.9
CON1C[C](C(=O)O)CC1=O,CON1C[C-](C(=O)O)CC1=O,49.2
CON1CC(C(N)=O)[CH]C1=O,CON1CC(C(N)=O)[CH-]C1=O,53.4
CON1CC(C#N)[CH]C1=O,CON1CC(C#N)[CH-]C1=O,57.7
CON1CC(C(=O)O)[CH]C1=O,CON1CC(C(=O)O)[CH-]C1=O,59.3
COC1C[N]C(=O)C1,COC1C[N-]C(=O)C1,62.6
COC1[CH]C(=O)N([N+](=O)[O-])C1,COC1[CH-]C(=O)N([N+](=O)[O-])C1,66.1
CON1CC(C([NH])=O)CC1=O,CON1CC(C([NH-])=O)CC1=O,77.9
CON1CC(C([O])=O)CC1=O,CON1CC(C(=O)[O-])CC1=O,90.1